Electron affinities of radicals, calculated (isolated molecules, 298.15 K, machine-learned potential, ±0.4 kcal/mol):

radical: anion; electron affinity (kcal/mol)
- O=C1[CH]C(C(F)(F)F)N1: O=C1[CH-]C(C(F)(F)F)N1; 53.6
- O=C1CC(C(F)(F)F)[N]1: O=C1CC(C(F)(F)F)[N-]1; 78.3
- O=C1[CH]C(C2CC2)N1: O=C1[CH-]C(C2CC2)N1; 41.2
- O=C1CC(C2CC2)[N]1: O=C1CC(C2CC2)[N-]1; 65.8
- O=C1[CH]C(C2CCC2)N1: O=C1[CH-]C(C2CCC2)N1; 41.7
- O=C1CC(C2CCC2)[N]1: O=C1CC(C2CCC2)[N-]1; 65.2
- O=C1[CH]C(C2CO2)N1: O=C1[CH-]C(C2CO2)N1; 46.1
- O=C1CC(C2CO2)[N]1: O=C1CC(C2CO2)[N-]1; 69.6
- O=C1[CH]C(CCl)N1: O=C1[CH-]C(CCl)N1; 48.9
- O=C1CC(CCl)[N]1: O=C1CC(CCl)[N-]1; 73.0
- O=C1[CH]C(CF)N1: O=C1[CH-]C(CF)N1; 47.1
- O=C1CC(CF)[N]1: O=C1CC(CF)[N-]1; 71.2
- O=C1[CH]C(CO)N1: O=C1[CH-]C(CO)N1; 48.7
- [O]CC1CC(=O)N1: O=C1CC(C[O-])N1; 57.0
- O=C1CC(CO)[N]1: O=C1CC(CO)[N-]1; 71.7
- O=C1[CH]C(Cc2ccccc2)N1: O=C1[CH-]C(Cc2ccccc2)N1; 43.5
- O=C1CC(Cc2ccccc2)[N]1: O=C1CC(Cc2ccccc2)[N-]1; 67.5
- O=C1CC(Cl)[N]1: O=C1CC(Cl)[N-]1; 80.7
- O=C1[CH]C(F)N1: O=C1[CH-]C(F)N1; 50.5
- O=C1CC(F)[N]1: O=C1CC(F)[N-]1; 77.1
- O=C1[CH]C(O)N1: O=C1[CH-]C(O)N1; 47.3
- O=C1CC(O)[N]1: O=C1CC(O)[N-]1; 72.5
- O=C1[CH]C(OC(F)(F)F)N1: O=C1[CH-]C(OC(F)(F)F)N1; 57.0
- O=C1CC(OC(F)(F)F)[N]1: O=C1CC(OC(F)(F)F)[N-]1; 83.4